Calculated conformers (isolated molecules, atoms numbered as in the SMILES, hydrogens last, ±0.4 kJ/mol):

**CC(=O)C[C@@H]1O[C@H]1OC(C)=O**

| conformer | shape | ΔE (kJ/mol) |
| --- | --- | --- |
| 1 | C1-C2-C4-C5 176°; C2-C4-C5-O6 164°; O6-C7-O8-C9 -96°; C7-O8-C9-C10 178° | 0.0 |
| 2 | C1-C2-C4-C5 -99°; C2-C4-C5-O6 39°; O6-C7-O8-C9 -90°; C7-O8-C9-C10 180° | 0.4 |
| 3 | C1-C2-C4-C5 157°; C2-C4-C5-O6 -87°; O6-C7-O8-C9 -94°; C7-O8-C9-C10 177° | 0.8 |
| 4 | C1-C2-C4-C5 -86°; C2-C4-C5-O6 165°; O6-C7-O8-C9 167°; C7-O8-C9-C10 179° | 1.1 |
| 5 | C1-C2-C4-C5 163°; C2-C4-C5-O6 -88°; O6-C7-O8-C9 160°; C7-O8-C9-C10 179° | 2.6 |

**O=C(C[C@@H]1CCCCNC1)c1ccccc1**

| conformer | shape | ΔE (kJ/mol) |
| --- | --- | --- |
| 1 | O1-C2-C3-C4 8°; C2-C3-C4-C5 -170°; O1-C2-C11-C12 175° | 0.0 |
| 2 | O1-C2-C3-C4 -8°; C2-C3-C4-C5 -72°; O1-C2-C11-C12 -174° | 0.7 |
| 3 | O1-C2-C3-C4 7°; C2-C3-C4-C5 -163°; O1-C2-C11-C12 176° | 3.8 |
| 4 | O1-C2-C3-C4 100°; C2-C3-C4-C5 -70°; O1-C2-C11-C12 -2° | 5.0 |
| 5 | O1-C2-C3-C4 -108°; C2-C3-C4-C5 178°; O1-C2-C11-C12 -169° | 5.5 |